**Calculated proton affinities (gas phase, 298.15 K, from a machine-learned potential, ±0.5 kcal/mol)**

C[Si](C)(C)OC=CS:

{"ion_formed": "C[Si](C)(C)OC=C[SH2+]", "atom": "S", "proton_affinity_kcal_per_mol": 197.5}
{"ion_formed": "C[Si](C)(C)[OH+]C=CS", "atom": "O", "proton_affinity_kcal_per_mol": 197.1}

N#CC=CC#N:

{"ion_formed": "N#CC=CC#[NH+]", "atom": "N", "proton_affinity_kcal_per_mol": 178.3}

NC1C=C1C1CCC1:

{"ion_formed": "[NH3+]C1C=C1C1CCC1", "atom": "N", "proton_affinity_kcal_per_mol": 226.1}

O=C(O)c1ccncn1:

{"ion_formed": "O=C(O)c1ccnc[nH+]1", "atom": "N", "proton_affinity_kcal_per_mol": 209.1}
{"ion_formed": "O=C(O)c1cc[nH+]cn1", "atom": "N", "proton_affinity_kcal_per_mol": 205.3}
{"ion_formed": "OC(=[OH+])c1ccncn1", "atom": "O", "proton_affinity_kcal_per_mol": 193.2}

CC#CC=S:

{"ion_formed": "CC#CC=[SH+]", "atom": "S", "proton_affinity_kcal_per_mol": 199.3}

Cc1ncc(CO)s1:

{"ion_formed": "Cc1[nH+]cc(CO)s1", "atom": "N", "proton_affinity_kcal_per_mol": 223.9}

N#CC(N)(CO)CCF:

{"ion_formed": "N#CC([NH3+])(CO)CCF", "atom": "N", "proton_affinity_kcal_per_mol": 211.7}
{"ion_formed": "[NH+]#CC(N)(CO)CCF", "atom": "N", "proton_affinity_kcal_per_mol": 195.1}

C=CC1(SC)CCCN1:

{"ion_formed": "C=CC1(SC)CCC[NH2+]1", "atom": "N", "proton_affinity_kcal_per_mol": 226.4}

CCC#CCN(C)C:

{"ion_formed": "CCC#CC[NH+](C)C", "atom": "N", "proton_affinity_kcal_per_mol": 229.3}